Tautomeric equilibria (calculated, gas phase, 298.15 K, ±1.5 kJ/mol):

tautomer A: tautomer B; ΔH (A to B) (kJ/mol); ΔG (A to B) (kJ/mol)
O=C(NCO)NCS: OCNC(O)=NCS; 71.9; 72.8
O=C(NCO)NCS: OCN=C(O)NCS; 64.2; 65.8
C=CC(C)CCC=O: C=CC(C)CC=CO; 36.5; 38.7
COCC=C[N+](=O)[O-]: COCC=C=[N+]([O-])O; 161.2; 159.4
NC([SiH3])C(=O)O: N=C([SiH3])C(O)O; 101.0; 102.2
NC([SiH3])C(=O)O: NC([SiH3])=C(O)O; 71.1; 71.8